Calculated conformers (isolated molecules, atoms numbered as in the SMILES, hydrogens last, ±0.4 kJ/mol)

**CCC[C@]1(C(C)C)CCN[C@]2(OCOC)CNCO[C@@H]12**

| conformer | shape | ΔE (kJ/mol) |
| --- | --- | --- |
| 1 | C1-C2-C3-C4 174°; C2-C3-C4-C5 63°; C3-C4-C5-C6 39°; N10-C11-O12-C13 -70°; C11-O12-C13-O14 -93°; C3 on C4 equatorial; C5 on C4 axial; O12 on C11 axial; C16 on C11 equatorial; O19 on C20 equatorial; N10 on C11 equatorial; O12 on C11 axial; C4 on C20 equatorial | 0.00 |
| 2 | C1-C2-C3-C4 -172°; C2-C3-C4-C5 -168°; C3-C4-C5-C6 73°; N10-C11-O12-C13 -69°; C11-O12-C13-O14 -90°; C3 on C4 equatorial; C5 on C4 axial; O12 on C11 axial; C16 on C11 equatorial; O19 on C20 equatorial; N10 on C11 equatorial; O12 on C11 axial; C4 on C20 equatorial | 3.68 |
| 3 | C1-C2-C3-C4 -174°; C2-C3-C4-C5 -168°; C3-C4-C5-C6 73°; N10-C11-O12-C13 -80°; C11-O12-C13-O14 60°; C3 on C4 equatorial; C5 on C4 axial; O12 on C11 axial; C16 on C11 equatorial; O19 on C20 equatorial; N10 on C11 equatorial; O12 on C11 axial; C4 on C20 equatorial; hydrogen bond N10-H···O14 2.26 Å | 6.72 |
| 4 | C1-C2-C3-C4 -69°; C2-C3-C4-C5 -160°; C3-C4-C5-C6 72°; N10-C11-O12-C13 -51°; C11-O12-C13-O14 90°; C3 on C4 equatorial; C5 on C4 axial; O12 on C11 axial; C16 on C11 equatorial; O19 on C20 equatorial; N10 on C11 equatorial; O12 on C11 axial; C4 on C20 equatorial | 19.43 |
| 5 | C1-C2-C3-C4 174°; C2-C3-C4-C5 60°; C3-C4-C5-C6 -88°; N10-C11-O12-C13 -79°; C11-O12-C13-O14 61°; hydrogen bond N10-H···O14 2.16 Å | 32.10 |

**CCC[C@]1(C(C)C)CCN[C@@]2(OCOC)CNCO[C@@H]12**

| conformer | shape | ΔE (kJ/mol) |
| --- | --- | --- |
| 1 | C1-C2-C3-C4 173°; C2-C3-C4-C5 -57°; C3-C4-C5-C6 -42°; N10-C11-O12-C13 53°; C11-O12-C13-O14 85° | 0.00 |
| 2 | C1-C2-C3-C4 166°; C2-C3-C4-C5 65°; C3-C4-C5-C6 47°; N10-C11-O12-C13 36°; C11-O12-C13-O14 72° | 3.77 |
| 3 | C1-C2-C3-C4 119°; C2-C3-C4-C5 -69°; C3-C4-C5-C6 -53°; N10-C11-O12-C13 79°; C11-O12-C13-O14 -59° | 13.59 |
| 4 | C1-C2-C3-C4 92°; C2-C3-C4-C5 180°; C3-C4-C5-C6 57°; N10-C11-O12-C13 54°; C11-O12-C13-O14 87° | 15.17 |
| 5 | C1-C2-C3-C4 63°; C2-C3-C4-C5 46°; C3-C4-C5-C6 -168°; N10-C11-O12-C13 55°; C11-O12-C13-O14 88° | 16.46 |

**FC(F)(F)[C@H]1C=C1CCl**

| conformer | shape | ΔE (kJ/mol) |
| --- | --- | --- |
| 1 | F1-C2-C5-C6 -148°; C6-C7-C8-Cl9 -2° | 0.00 |
| 2 | F1-C2-C5-C6 -151°; C6-C7-C8-Cl9 -122° | 1.30 |
| 3 | F1-C2-C5-C6 -28°; C6-C7-C8-Cl9 123° | 4.36 |

13
FC(F)(F)[C@H]1C=C1CCl conformer 1, 0.00 kJ/mol
F 0.3272 2.3898 0.7575
C -0.3230 1.3150 1.2333
F -1.5578 1.3438 0.7258
F -0.4282 1.4842 2.5581
C 0.4047 0.0470 0.8944
C -0.3558 -1.2221 0.6513
C 0.1220 -0.6473 -0.4013
C 0.3482 -0.5600 -1.8487
Cl -0.3371 -1.9639 -2.6993
H 1.3988 0.0299 1.3326
H -0.8906 -2.0257 1.1176
H -0.1208 0.3340 -2.2525
H 1.4123 -0.5247 -2.0687

13
FC(F)(F)[C@H]1C=C1CCl conformer 2, 1.30 kJ/mol
F -2.4000 0.0424 -0.6910
C -1.4830 0.9672 -0.3719
F -1.5885 1.1935 0.9420
F -1.8376 2.0962 -1.0010
C -0.1043 0.5245 -0.7633
C 1.0897 0.9962 0.0126
C 0.7407 -0.2342 0.2061
C 0.9207 -1.5490 0.8349
Cl 1.0940 -2.8076 -0.4214
H -0.0313 0.3271 -1.8285
H 1.7347 1.8321 0.2009
H 0.0516 -1.8150 1.4298
H 1.8134 -1.5734 1.4507

13
FC(F)(F)[C@H]1C=C1CCl conformer 3, 4.36 kJ/mol
F -0.6995 0.5334 -1.9636
C -1.1075 -0.5404 -1.2866
F -1.2619 -1.5377 -2.1729
F -2.3244 -0.2725 -0.7950
C -0.1497 -0.9319 -0.1990
C 1.3097 -0.6136 -0.3364
C 0.6522 0.1104 0.5102
C 0.5939 1.1601 1.5368
Cl -0.5632 2.4348 1.0644
H -0.4773 -1.8320 0.3133
H 2.2221 -0.8940 -0.8251
H 1.5624 1.6296 1.6721
H 0.2434 0.7539 2.4818

**C=C[C@H](N/C=C/[C@H]1CO1)C(=O)OC**

| conformer | shape | ΔE (kJ/mol) |
| --- | --- | --- |
| 1 | C1-C2-C3-N4 4°; C2-C3-N4-C5 87°; C3-N4-C5-C6 -18°; C5-C6-C7-C8 -72°; C2-C3-C10-O11 124° | 0.00 |
| 2 | C1-C2-C3-N4 -9°; C2-C3-N4-C5 176°; C3-N4-C5-C6 -14°; C5-C6-C7-C8 -75°; C2-C3-C10-O11 -86° | 7.73 |
| 3 | C1-C2-C3-N4 0°; C2-C3-N4-C5 88°; C3-N4-C5-C6 -18°; C5-C6-C7-C8 -73°; C2-C3-C10-O11 -58° | 9.28 |
| 4 | C1-C2-C3-N4 -117°; C2-C3-N4-C5 76°; C3-N4-C5-C6 151°; C5-C6-C7-C8 -66°; C2-C3-C10-O11 133° | 11.01 |

**C=C[C@H](N/C=C/[C@@H]1CO1)C(=O)OC**

| conformer | shape | ΔE (kJ/mol) |
| --- | --- | --- |
| 1 | C1-C2-C3-N4 -129°; C2-C3-N4-C5 86°; C3-N4-C5-C6 -14°; C5-C6-C7-C8 69°; C2-C3-C10-O11 119° | 0.00 |
| 2 | C1-C2-C3-N4 -127°; C2-C3-N4-C5 177°; C3-N4-C5-C6 -14°; C5-C6-C7-C8 67°; C2-C3-C10-O11 79° | 3.28 |
| 3 | C1-C2-C3-N4 1°; C2-C3-N4-C5 85°; C3-N4-C5-C6 -16°; C5-C6-C7-C8 70°; C2-C3-C10-O11 -52° | 4.29 |
| 4 | C1-C2-C3-N4 7°; C2-C3-N4-C5 66°; C3-N4-C5-C6 -157°; C5-C6-C7-C8 68°; C2-C3-C10-O11 105° | 4.84 |
| 5 | C1-C2-C3-N4 -128°; C2-C3-N4-C5 166°; C3-N4-C5-C6 141°; C5-C6-C7-C8 -155°; C2-C3-C10-O11 81° | 6.51 |

**C=C[C@H](N/C=C\[C@H]1CO1)C(=O)OC**

| conformer | shape | ΔE (kJ/mol) |
| --- | --- | --- |
| 1 | C1-C2-C3-N4 118°; C2-C3-N4-C5 166°; C3-N4-C5-C6 144°; C5-C6-C7-C8 -60°; C2-C3-C10-O11 93°; hydrogen bond N4-H···O9 2.03 Å | 0.00 |
| 2 | C1-C2-C3-N4 -121°; C2-C3-N4-C5 72°; C3-N4-C5-C6 160°; C5-C6-C7-C8 -73°; C2-C3-C10-O11 129°; hydrogen bond N4-H···O9 2.09 Å | 7.08 |
| 3 | C1-C2-C3-N4 120°; C2-C3-N4-C5 -62°; C3-N4-C5-C6 -158°; C5-C6-C7-C8 -55°; C2-C3-C10-O11 77°; hydrogen bond N4-H···O9 2.02 Å | 8.19 |
| 4 | C1-C2-C3-N4 -126°; C2-C3-N4-C5 -179°; C3-N4-C5-C6 -154°; C5-C6-C7-C8 -53°; C2-C3-C10-O11 93°; hydrogen bond N4-H···O9 2.04 Å | 9.05 |
| 5 | C1-C2-C3-N4 -118°; C2-C3-N4-C5 63°; C3-N4-C5-C6 153°; C5-C6-C7-C8 -80°; C2-C3-C10-O11 -15°; hydrogen bond N4-H···O9 2.05 Å | 10.56 |